# Acidities (computed, isolated molecules, 298.15 K, machine-learned potential, ±2 kJ/mol)

## COC(=O)CC(O)(O)N(C)C

ion formed: atom | deprotonation enthalpy (kJ/mol)
COC(=O)CC([O-])(O)N(C)C: O | 1491
COC(=O)[CH-]C(O)(O)N(C)C: C | 1492

## COC(=O)CC(O)O

COC(=O)[CH-]C(O)O: C | 1499
COC(=O)CC([O-])O: O | 1507

## COC(C)(O)O

COC(C)([O-])O: O | 1486

## COC(O)(O)CC(C)=O

COC(O)(O)[CH-]C(C)=O: C | 1461
COC([O-])(O)CC(C)=O: O | 1463
[CH2-]C(=O)CC(O)(O)OC: C | 1466

## COC(O)(O)CC=O

COC(O)(O)[CH-]C=O: C | 1447
COC([O-])(O)CC=O: O | 1452

## COC(O)(O)CNC(C)=O

COC(O)(O)C[N-]C(C)=O: N | 1446
COC([O-])(O)CNC(C)=O: O | 1464
[CH2-]C(=O)NCC(O)(O)OC: C | 1514